Calculated reaction thermochemistry (isolated molecules, 298.15 K, machine-learned potential, ±1.8 kJ/mol)

reaction: type; ΔH (kJ/mol); Gibbs energy of reaction (kJ/mol)
- CC[SiH2]C + methanol (CO) = C[SiH2]CCO + methane (C): reverse of the exchange of groups with methane; -26.7; -18.2
- C[SiH2]CC=O + hydrogen ([H][H]) = C[SiH2]CCO: reverse of the loss of hydrogen from the alcohol; -59.5; -22.5
- C[SiH2]CC(O)Cl + hydrogen chloride (Cl) = C[SiH2]CCO + chlorine (ClCl): reverse of the chlorination of a saturated carbon; 147.3; 144.3
- ethanol (CCO) + C[SiH2]C = C[SiH2]CCO + methane (C): reverse of the exchange of groups with methane; -1.1; 5.3
- C[SiH2]C(Cl)CO + hydrogen chloride (Cl) = C[SiH2]CCO + chlorine (ClCl): reverse of the chlorination of a saturated carbon; 124.1; 121.1
- C=C[SiH2]C + water (O) = C[SiH2]CCO: reverse of the loss of water; -38.9; 6.9
- ClC[SiH2]CCl + hydrogen chloride (Cl) = C[SiH2]CCl + chlorine (ClCl): reverse of the chlorination of a saturated carbon; 101.9; 97.4
- C[SiH2]CO + hydrogen chloride (Cl) = C[SiH2]CCl + water (O): reverse of the exchange of chlorine for hydroxyl; -40.2; -41.7
- C[SiH2]C(Cl)Cl + hydrogen chloride (Cl) = C[SiH2]CCl + chlorine (ClCl): reverse of the chlorination of a saturated carbon; 109.0; 106.8
- C[SiH2]C=O + hydrogen ([H][H]) = C[SiH2]CO: reverse of the loss of hydrogen from the alcohol; -92.0; -54.9
- OC[SiH2]CCl + hydrogen chloride (Cl) = C[SiH2]CO + chlorine (ClCl): reverse of the chlorination of a saturated carbon; 103.6; 101.7
- C[SiH2]C(O)Cl + hydrogen chloride (Cl) = C[SiH2]CO + chlorine (ClCl): reverse of the chlorination of a saturated carbon; 139.7; 137.1
- F[SiH2]CCl + hydrogen chloride (Cl) = C[SiH2]F + chlorine (ClCl): reverse of the chlorination of a saturated carbon; 97.7; 96.4
- N[SiH2]CCl + hydrogen chloride (Cl) = C[SiH2]N + chlorine (ClCl): reverse of the chlorination of a saturated carbon; 105.0; 103.7
- O[SiH2]CCl + hydrogen chloride (Cl) = C[SiH2]O + chlorine (ClCl): reverse of the chlorination of a saturated carbon; 104.6; 102.1
- C[SiH2]OC(=O)CCl + hydrogen chloride (Cl) = C[SiH2]OC(C)=O + chlorine (ClCl): reverse of the chlorination of a saturated carbon; 96.5; 93.6
- CC(=O)O[SiH2]CCl + hydrogen chloride (Cl) = C[SiH2]OC(C)=O + chlorine (ClCl): reverse of the chlorination of a saturated carbon; 99.7; 98.3
- ethane (CC) + C[SiH2]OC=O = C[SiH2]OC(C)=O + methane (C): reverse of the exchange of groups with methane; -43.0; -41.5
- FC(F)(F)O[SiH2]CCl + hydrogen chloride (Cl) = C[SiH2]OC(F)(F)F + chlorine (ClCl): reverse of the chlorination of a saturated carbon; 96.7; 94.3